Computed effects of one substituent (gas phase, 298.15 K, ±2 kJ/mol)

**Bond dissociation enthalpy**

substituent: molecule; product; bond dissociation enthalpy (kJ/mol)
- isopropenyl: C#CCCC(CN)C(=C)C; C#CCC[C](CN)C(=C)C + [H]; 366
- propynyl: C#CCCC(C#CC)CN; C#CCC[C](C#CC)CN + [H]; 369
- 4-cyanophenyl: C#CCCC(CN)c1ccc(C#N)cc1; C#CCC[C](CN)c1ccc(C#N)cc1 + [H]; 371
- hydroxy: C#CCCC(O)CN; C#CCC[C](O)CN + [H]; 389
- 2-hydroxyethyl: C#CCCC(CN)CCO; C#CCC[C](CN)CCO + [H]; 400
- chloromethyl: C#CCCC(CN)CCl; C#CCC[C](CN)CCl + [H]; 401
- isopropyl: C#CCCC(CN)C(C)C; C#CCC[C](CN)C(C)C + [H]; 404
- phenoxy: C#CCCC(CN)Oc1ccccc1; C#CCC[C](CN)Oc1ccccc1 + [H]; 404
- H: C#CCCCCN; C#CCC[CH]CN + [H]; 416

- vinyl: C=CC(O)C(=O)OCCO; C=C[CH]C(=O)OCCO + [OH]; 321
- ethynyl: C#CC(O)C(=O)OCCO; C#C[CH]C(=O)OCCO + [OH]; 329
- dimethylamino: CN(C)C(O)C(=O)OCCO; CN(C)[CH]C(=O)OCCO + [OH]; 334
- amino: NC(O)C(=O)OCCO; N[CH]C(=O)OCCO + [OH]; 336
- phenyl: O=C(OCCO)C(O)c1ccccc1; O=C([CH]c1ccccc1)OCCO + [OH]; 339
- methylthio: CSC(O)C(=O)OCCO; CS[CH]C(=O)OCCO + [OH]; 340
- mercapto: O=C(OCCO)C(O)S; O=C([CH]S)OCCO + [OH]; 341
- cyano: N#CC(O)C(=O)OCCO; N#C[CH]C(=O)OCCO + [OH]; 345
- acetamido: CC(=O)NC(O)C(=O)OCCO; CC(=O)N[CH]C(=O)OCCO + [OH]; 349
- hydroxy: O=C(OCCO)C(O)O; O=C([CH]O)OCCO + [OH]; 354
- cyclopropyl: O=C(OCCO)C(O)C1CC1; O=C([CH]C1CC1)OCCO + [OH]; 360
- formyl: O=CC(O)C(=O)OCCO; O=C[CH]C(=O)OCCO + [OH]; 366
- carboxy: O=C(O)C(O)C(=O)OCCO; O=C(O)[CH]C(=O)OCCO + [OH]; 367
- methyl: CC(O)C(=O)OCCO; C[CH]C(=O)OCCO + [OH]; 372
- acetyl: CC(=O)C(O)C(=O)OCCO; CC(=O)[CH]C(=O)OCCO + [OH]; 373
- methoxycarbonyl: COC(=O)C(O)C(=O)OCCO; COC(=O)[CH]C(=O)OCCO + [OH]; 375
- methoxy: COC(O)C(=O)OCCO; CO[CH]C(=O)OCCO + [OH]; 377
- tert-butyl: CC(C)(C)C(O)C(=O)OCCO; CC(C)(C)[CH]C(=O)OCCO + [OH]; 378
- H: O=C(CO)OCCO; [CH2]C(=O)OCCO + [OH]; 379
- ethyl: CCC(O)C(=O)OCCO; CC[CH]C(=O)OCCO + [OH]; 379
- benzyl: O=C(OCCO)C(O)Cc1ccccc1; O=C([CH]Cc1ccccc1)OCCO + [OH]; 382
- isopropyl: CC(C)C(O)C(=O)OCCO; CC(C)[CH]C(=O)OCCO + [OH]; 382
- hydroxymethyl: O=C(OCCO)C(O)CO; O=C([CH]CO)OCCO + [OH]; 384
- chloro: O=C(OCCO)C(O)Cl; O=C([CH]Cl)OCCO + [OH]; 384
- carbamoyl: NC(=O)C(O)C(=O)OCCO; NC(=O)[CH]C(=O)OCCO + [OH]; 385
- bromo: O=C(OCCO)C(O)Br; O=C([CH]Br)OCCO + [OH]; 386
- trifluoromethyl: O=C(OCCO)C(O)C(F)(F)F; O=C([CH]C(F)(F)F)OCCO + [OH]; 392
- acetoxy: CC(=O)OC(O)C(=O)OCCO; CC(=O)O[CH]C(=O)OCCO + [OH]; 394
- nitro: O=C(OCCO)C(O)[N+](=O)[O-]; O=C([CH][N+](=O)[O-])OCCO + [OH]; 400
- methylsulfonyl: CS(=O)(=O)C(O)C(=O)OCCO; CS(=O)(=O)[CH]C(=O)OCCO + [OH]; 402
- aminomethyl: NCC(O)C(=O)OCCO; NC[CH]C(=O)OCCO + [OH]; 404
- fluoro: O=C(OCCO)C(O)F; O=C([CH]F)OCCO + [OH]; 408

**Deprotonation enthalpy**

substituent: molecule; product; deprotonation enthalpy (kJ/mol)
- nitro: O=C1CC(C2CC2)CCN1[N+](=O)[O-]; O=C1[CH-]C(C2CC2)CCN1[N+](=O)[O-]; 1482
- cyano: N#CN1CCC(C2CC2)CC1=O; N#CN1CCC(C2CC2)[CH-]C1=O; 1484
- methylsulfonyl: CS(=O)(=O)N1CCC(C2CC2)CC1=O; CS(=O)(=O)N1CCC(C2CC2)[CH-]C1=O; 1485
- formyl: O=CN1CCC(C2CC2)CC1=O; O=CN1CCC(C2CC2)[CH-]C1=O; 1487
- carbamoyl: NC(=O)N1CCC(C2CC2)CC1=O; NC(=O)N1CCC(C2CC2)[CH-]C1=O; 1492
- acetyl: CC(=O)N1CCC(C2CC2)CC1=O; CC(=O)N1CCC(C2CC2)[CH-]C1=O; 1497
- trifluoromethyl: O=C1CC(C2CC2)CCN1C(F)(F)F; O=C1[CH-]C(C2CC2)CCN1C(F)(F)F; 1510
- methoxycarbonyl: COC(=O)N1CCC(C2CC2)CC1=O; COC(=O)N1CCC(C2CC2)[CH-]C1=O; 1512
- acetoxy: CC(=O)ON1CCC(C2CC2)CC1=O; CC(=O)ON1CCC(C2CC2)[CH-]C1=O; 1512
- acetamido: CC(=O)NN1CCC(C2CC2)CC1=O; CC(=O)NN1CCC(C2CC2)[CH-]C1=O; 1516
- fluoro: O=C1CC(C2CC2)CCN1F; O=C1[CH-]C(C2CC2)CCN1F; 1523
- bromo: O=C1CC(C2CC2)CCN1Br; O=C1[CH-]C(C2CC2)CCN1Br; 1524
- chloro: O=C1CC(C2CC2)CCN1Cl; O=C1[CH-]C(C2CC2)CCN1Cl; 1525
- ethynyl: C#CN1CCC(C2CC2)CC1=O; C#CN1CCC(C2CC2)[CH-]C1=O; 1526
- hydroxy: O=C1CC(C2CC2)CCN1O; O=C1[CH-]C(C2CC2)CCN1O; 1526
- phenyl: O=C1CC(C2CC2)CCN1c1ccccc1; O=C1[CH-]C(C2CC2)CCN1c1ccccc1; 1530
- vinyl: C=CN1CCC(C2CC2)CC1=O; C=CN1CCC(C2CC2)[CH-]C1=O; 1532
- hydroxymethyl: O=C1CC(C2CC2)CCN1CO; O=C1[CH-]C(C2CC2)CCN1CO; 1534
- methylthio: CSN1CCC(C2CC2)CC1=O; CSN1CCC(C2CC2)[CH-]C1=O; 1536
- methoxy: CON1CCC(C2CC2)CC1=O; CON1CCC(C2CC2)[CH-]C1=O; 1543
- aminomethyl: NCN1CCC(C2CC2)CC1=O; NCN1CCC(C2CC2)[CH-]C1=O; 1550
- benzyl: O=C1CC(C2CC2)CCN1Cc1ccccc1; O=C1[CH-]C(C2CC2)CCN1Cc1ccccc1; 1550
- amino: NN1CCC(C2CC2)CC1=O; NN1CCC(C2CC2)[CH-]C1=O; 1552
- dimethylamino: CN(C)N1CCC(C2CC2)CC1=O; CN(C)N1CCC(C2CC2)[CH-]C1=O; 1555
- cyclopropyl: O=C1CC(C2CC2)CCN1C1CC1; O=C1[CH-]C(C2CC2)CCN1C1CC1; 1560
- tert-butyl: CC(C)(C)N1CCC(C2CC2)CC1=O; CC(C)(C)N1CCC(C2CC2)[CH-]C1=O; 1561
- H: O=C1CC(C2CC2)CCN1; O=C1[CH-]C(C2CC2)CCN1; 1565
- isopropyl: CC(C)N1CCC(C2CC2)CC1=O; CC(C)N1CCC(C2CC2)[CH-]C1=O; 1565
- methyl: CN1CCC(C2CC2)CC1=O; CN1CCC(C2CC2)[CH-]C1=O; 1567
- ethyl: CCN1CCC(C2CC2)CC1=O; CCN1CCC(C2CC2)[CH-]C1=O; 1568